Deprotonation enthalpies, computed (gas phase, 298.15 K, ±0.4 kcal/mol)

**O=[N+]([O-])CC=CO**

ion formed	atom	deprotonation enthalpy (kcal/mol)
O=[N+]([O-])[CH-]C=CO	C	336.4
O=[N+]([O-])CC=C[O-]	O	341.3

**OB(O)CC=CCCl**

ion formed	atom	deprotonation enthalpy (kcal/mol)
[O-]B(O)CC=CCCl	O	352.0

**OB(O)CC=CS**

ion formed	atom	deprotonation enthalpy (kcal/mol)
OB(O)CC=C[S-]	S	332.3
[O-]B(O)CC=CS	O	354.5